**Reaction thermochemistry, calculated (gas phase, 298.15 K, from a machine-learned potential, ±0.6 kcal/mol)**

| reaction | ΔH (kcal/mol) | Gibbs energy of reaction (kcal/mol) | log10 K |
| --- | --- | --- | --- |
| CN(C)C1CCNN1 + ClCl ⇌ CN(C)C1NNCC1Cl + Cl | -29.0 | -28.3 | 20.8 |
| CN(C)C1CCNN1 + ClCl ⇌ CN(C)C1(Cl)CCNN1 + Cl | -37.9 | -37.7 | 27.6 |
| CN(C)C1CCSC1 + ClCl ⇌ CN(C)C1(Cl)CCSC1 + Cl | -36.4 | -35.5 | 26.0 |
| CN(C)C1CCSC1 + OO ⇌ CN(C)C1CCS(=O)C1 + O | -51.2 | -50.1 | 36.7 |
| CN(C)C1CCSC1 + ClCl ⇌ CN(C)C1CSC(Cl)C1 + Cl | -30.0 | -29.4 | 21.5 |
| CN(C)C1CNC1 + ClCl ⇌ CN(CCl)C1CNC1 + Cl | -34.0 | -33.7 | 24.7 |
| CN(C)C1CNC1 + ClCl ⇌ CN(C)C1(Cl)CNC1 + Cl | -36.0 | -35.5 | 26.0 |
| CN(C)C1NCCC1S + ClCl ⇌ CN(C)C1NCCC1(S)Cl + Cl | -28.4 | -27.6 | 20.2 |
| CN(C)C1NCCC1S + ClCl ⇌ CN(C)C1NC(Cl)CC1S + Cl | -32.4 | -31.6 | 23.1 |